Computed conformers (isolated molecules, atoms numbered as in the SMILES, hydrogens last, from a machine-learned potential, ±0.004 eV)

**c1nsc2c1CCCCCC2**

conformer: shape; energy above the lowest (eV)
1: differs in other angles; 0.000
2: differs in other angles; 0.149
3: differs in other angles; 0.218

**c1nsc2c1CCOCCC2**

1: differs in other angles; 0.000
2: differs in other angles; 0.073
3: differs in other angles; 0.101

**c1nsc2c1CNCN2**

1: differs in other angles; 0.000
2: differs in other angles; 0.075

16
c1nsc2c1CNCN2 conformer 1, 0.000 eV
C 1.8219 1.4230 0.1850
N 1.4463 2.6821 0.2927
S -0.2094 2.7460 0.2962
C -0.4271 1.0520 0.1399
C 0.8050 0.4430 0.0936
C 0.9082 -1.0537 -0.0181
N -0.3861 -1.7013 0.2230
C -1.4689 -0.9999 -0.4154
N -1.6261 0.3627 0.1210
H 2.8830 1.2107 0.1720
H 1.2600 -1.3457 -1.0096
H 1.6225 -1.4523 0.7016
H -0.5639 -1.7350 1.2188
H -2.4014 -1.5334 -0.2496
H -1.2583 -0.9727 -1.4891
H -2.4057 0.8746 -0.2621

16
c1nsc2c1CNCN2 conformer 2, 0.075 eV
C 0.1813 -0.5115 -2.2731
N 1.1655 -1.3470 -2.5395
S 1.9177 -1.7644 -1.1275
C 0.9323 -0.7711 -0.1366
C 0.0021 -0.1371 -0.9194
C -0.9588 0.8502 -0.3280
N -0.4563 1.2143 0.9979
C -0.1630 0.0182 1.7785
N 0.9977 -0.6846 1.2554
H -0.4131 -0.1440 -3.0992
H -1.0045 1.7477 -0.9442
H -1.9685 0.4178 -0.2898
H -1.1377 1.7810 1.4840
H 0.0360 0.3014 2.8086
H -0.9967 -0.6955 1.7629
H 1.8661 -0.2754 1.5700